Bond strengths, computed (gas phase, 298.15 K, ±0.02 eV):

CSC(CO)CC1CCC1

{"bond": "C-S", "radicals_formed": "[CH3] + OCC([S])CC1CCC1", "bond_dissociation_enthalpy_ev": 3.183}
{"bond": "C-S", "radicals_formed": "C[S] + OC[CH]CC1CCC1", "bond_dissociation_enthalpy_ev": 3.220}
{"bond": "C-C", "radicals_formed": "CS[CH]CC1CCC1 + [CH2]O", "bond_dissociation_enthalpy_ev": 3.500}
{"bond": "C-O", "radicals_formed": "[CH2]C(CC1CCC1)SC + [OH]", "bond_dissociation_enthalpy_ev": 4.114}
{"bond": "C-C", "radicals_formed": "CS[CH]CO + [CH2]C1CCC1", "bond_dissociation_enthalpy_ev": 3.578}
{"bond": "C-C", "radicals_formed": "[CH2]C(CO)SC + [CH]1CCC1", "bond_dissociation_enthalpy_ev": 3.866}
{"bond": "C-H", "radicals_formed": "[CH2]SC(CO)CC1CCC1 + [H]", "bond_dissociation_enthalpy_ev": 4.119}
{"bond": "C-H", "radicals_formed": "CS[C](CO)CC1CCC1 + [H]", "bond_dissociation_enthalpy_ev": 4.041}
{"bond": "C-H", "radicals_formed": "CSC([CH]O)CC1CCC1 + [H]", "bond_dissociation_enthalpy_ev": 4.055}
{"bond": "O-H", "radicals_formed": "CSC(C[O])CC1CCC1 + [H]", "bond_dissociation_enthalpy_ev": 4.598}
{"bond": "C-H", "radicals_formed": "CSC([CH]C1CCC1)CO + [H]", "bond_dissociation_enthalpy_ev": 4.169}
{"bond": "C-H", "radicals_formed": "CSC(CO)C[C]1CCC1 + [H]", "bond_dissociation_enthalpy_ev": 4.255}
{"bond": "C-H", "radicals_formed": "CSC(CO)CC1[CH]CC1 + [H]", "bond_dissociation_enthalpy_ev": 4.361}
{"bond": "C-H", "radicals_formed": "CSC(CO)CC1C[CH]C1 + [H]", "bond_dissociation_enthalpy_ev": 4.341}

CSC(CO)CCCl

{"bond": "C-S", "radicals_formed": "[CH3] + OCC([S])CCCl", "bond_dissociation_enthalpy_ev": 3.213}
{"bond": "C-S", "radicals_formed": "C[S] + OC[CH]CCCl", "bond_dissociation_enthalpy_ev": 3.232}
{"bond": "C-C", "radicals_formed": "CS[CH]CCCl + [CH2]O", "bond_dissociation_enthalpy_ev": 3.515}
{"bond": "C-O", "radicals_formed": "[CH2]C(CCCl)SC + [OH]", "bond_dissociation_enthalpy_ev": 4.129}
{"bond": "C-C", "radicals_formed": "CS[CH]CO + [CH2]CCl", "bond_dissociation_enthalpy_ev": 3.631}
{"bond": "C-C", "radicals_formed": "[CH2]C(CO)SC + [CH2]Cl", "bond_dissociation_enthalpy_ev": 3.816}
{"bond": "C-Cl", "radicals_formed": "[CH2]CC(CO)SC + [Cl]", "bond_dissociation_enthalpy_ev": 3.722}
{"bond": "C-H", "radicals_formed": "[CH2]SC(CO)CCCl + [H]", "bond_dissociation_enthalpy_ev": 4.086}
{"bond": "C-H", "radicals_formed": "CS[C](CO)CCCl + [H]", "bond_dissociation_enthalpy_ev": 4.076}
{"bond": "C-H", "radicals_formed": "CSC([CH]O)CCCl + [H]", "bond_dissociation_enthalpy_ev": 4.085}
{"bond": "O-H", "radicals_formed": "CSC(C[O])CCCl + [H]", "bond_dissociation_enthalpy_ev": 4.614}
{"bond": "C-H", "radicals_formed": "CSC([CH]CCl)CO + [H]", "bond_dissociation_enthalpy_ev": 4.244}
{"bond": "C-H", "radicals_formed": "CSC(CO)C[CH]Cl + [H]", "bond_dissociation_enthalpy_ev": 4.248}

CSCC(O)CO

{"bond": "C-S", "radicals_formed": "[CH3] + OCC(O)C[S]", "bond_dissociation_enthalpy_ev": 3.202}
{"bond": "C-S", "radicals_formed": "C[S] + [CH2]C(O)CO", "bond_dissociation_enthalpy_ev": 3.263}
{"bond": "C-C", "radicals_formed": "[CH2]SC + O[CH]CO", "bond_dissociation_enthalpy_ev": 3.494}
{"bond": "C-O", "radicals_formed": "CSC[CH]CO + [OH]", "bond_dissociation_enthalpy_ev": 4.194}
{"bond": "C-C", "radicals_formed": "CSC[CH]O + [CH2]O", "bond_dissociation_enthalpy_ev": 3.647}
{"bond": "C-O", "radicals_formed": "[CH2]C(O)CSC + [OH]", "bond_dissociation_enthalpy_ev": 4.193}
{"bond": "C-H", "radicals_formed": "[CH2]SCC(O)CO + [H]", "bond_dissociation_enthalpy_ev": 4.084}
{"bond": "C-H", "radicals_formed": "CS[CH]C(O)CO + [H]", "bond_dissociation_enthalpy_ev": 4.093}
{"bond": "C-H", "radicals_formed": "CSC[C](O)CO + [H]", "bond_dissociation_enthalpy_ev": 4.067}
{"bond": "O-H", "radicals_formed": "CSCC([O])CO + [H]", "bond_dissociation_enthalpy_ev": 4.705}
{"bond": "C-H", "radicals_formed": "CSCC(O)[CH]O + [H]", "bond_dissociation_enthalpy_ev": 4.131}
{"bond": "O-H", "radicals_formed": "CSCC(O)C[O] + [H]", "bond_dissociation_enthalpy_ev": 4.633}

CSCCCO

{"bond": "C-S", "radicals_formed": "[CH3] + OCCC[S]", "bond_dissociation_enthalpy_ev": 3.210}
{"bond": "C-S", "radicals_formed": "C[S] + [CH2]CCO", "bond_dissociation_enthalpy_ev": 3.224}
{"bond": "C-C", "radicals_formed": "[CH2]SC + [CH2]CO", "bond_dissociation_enthalpy_ev": 3.610}
{"bond": "C-C", "radicals_formed": "[CH2]CSC + [CH2]O", "bond_dissociation_enthalpy_ev": 3.770}
{"bond": "C-O", "radicals_formed": "[CH2]CCSC + [OH]", "bond_dissociation_enthalpy_ev": 4.145}
{"bond": "C-H", "radicals_formed": "[CH2]SCCCO + [H]", "bond_dissociation_enthalpy_ev": 4.105}
{"bond": "C-H", "radicals_formed": "CS[CH]CCO + [H]", "bond_dissociation_enthalpy_ev": 4.015}
{"bond": "C-H", "radicals_formed": "CSC[CH]CO + [H]", "bond_dissociation_enthalpy_ev": 4.250}
{"bond": "C-H", "radicals_formed": "CSCC[CH]O + [H]", "bond_dissociation_enthalpy_ev": 4.082}
{"bond": "O-H", "radicals_formed": "CSCCC[O] + [H]", "bond_dissociation_enthalpy_ev": 4.569}